Bond dissociation enthalpy by substituent, computed (isolated molecules, 298.15 K, from a machine-learned potential, ±2 kJ/mol)

| substituent | molecule | product | bond dissociation enthalpy (kJ/mol) |
| --- | --- | --- | --- |
| carboxy | NCNC(=O)NCC(=O)O | NCNC(=O)N[CH]C(=O)O + [H] | 345.0 |
| methoxycarbonyl | COC(=O)CNC(=O)NCN | COC(=O)[CH]NC(=O)NCN + [H] | 348.7 |
| nitro | NCNC(=O)NC[N+](=O)[O-] | NCNC(=O)N[CH][N+](=O)[O-] + [H] | 370.1 |
| mercapto | NCNC(=O)NCS | NCNC(=O)N[CH]S + [H] | 385.7 |
| methylthio | CSCNC(=O)NCN | CS[CH]NC(=O)NCN + [H] | 386.6 |
| cyclopropyl | NCNC(=O)NCC1CC1 | NCNC(=O)N[CH]C1CC1 + [H] | 389.3 |
| isopropyl | CC(C)CNC(=O)NCN | CC(C)[CH]NC(=O)NCN + [H] | 392.8 |
| ethyl | CCCNC(=O)NCN | CC[CH]NC(=O)NCN + [H] | 393.0 |
| hydroxy | NCNC(=O)NCO | NCNC(=O)N[CH]O + [H] | 394.8 |
| tert-butyl | CC(C)(C)CNC(=O)NCN | CC(C)(C)[CH]NC(=O)NCN + [H] | 397.6 |
| acetamido | CC(=O)NCNC(=O)NCN | CC(=O)N[CH]NC(=O)NCN + [H] | 405.3 |
| methoxy | COCNC(=O)NCN | CO[CH]NC(=O)NCN + [H] | 406.5 |

| substituent | molecule | product | bond dissociation enthalpy (kJ/mol) |
| --- | --- | --- | --- |
| vinyl | C=CCC(=O)c1cccc(Cl)c1 | [CH2]C=C + O=[C]c1cccc(Cl)c1 | 290.5 |
| ethynyl | C#CCC(=O)c1cccc(Cl)c1 | C#C[CH2] + O=[C]c1cccc(Cl)c1 | 300.3 |
| phenyl | O=C(Cc1ccccc1)c1cccc(Cl)c1 | O=[C]c1cccc(Cl)c1 + [CH2]c1ccccc1 | 302.8 |
| acetyl | CC(=O)CC(=O)c1cccc(Cl)c1 | [CH2]C(C)=O + O=[C]c1cccc(Cl)c1 | 327.7 |
| acetamido | CC(=O)NCC(=O)c1cccc(Cl)c1 | [CH2]NC(C)=O + O=[C]c1cccc(Cl)c1 | 333.3 |
| carbamoyl | NC(=O)CC(=O)c1cccc(Cl)c1 | [CH2]C(N)=O + O=[C]c1cccc(Cl)c1 | 342.6 |
| acetoxy | CC(=O)OCC(=O)c1cccc(Cl)c1 | [CH2]OC(C)=O + O=[C]c1cccc(Cl)c1 | 343.4 |
| methyl | CCC(=O)c1cccc(Cl)c1 | [CH2]C + O=[C]c1cccc(Cl)c1 | 354.1 |
| benzyl | O=C(CCc1ccccc1)c1cccc(Cl)c1 | O=[C]c1cccc(Cl)c1 + [CH2]Cc1ccccc1 | 358.8 |
| methylsulfonyl | CS(=O)(=O)CC(=O)c1cccc(Cl)c1 | [CH2]S(C)(=O)=O + O=[C]c1cccc(Cl)c1 | 359.0 |
| aminomethyl | NCCC(=O)c1cccc(Cl)c1 | [CH2]CN + O=[C]c1cccc(Cl)c1 | 361.4 |
| hydroxymethyl | O=C(CCO)c1cccc(Cl)c1 | O=[C]c1cccc(Cl)c1 + [CH2]CO | 364.3 |

| substituent | molecule | product | bond dissociation enthalpy (kJ/mol) |
| --- | --- | --- | --- |
| ethyl | CCc1cccc(OC)c1 | CCc1cc[c]c(OC)c1 + [H] | 472.0 |
| tert-butyl | COc1cccc(C(C)(C)C)c1 | COc1[c]ccc(C(C)(C)C)c1 + [H] | 472.2 |
| phenyl | COc1cccc(-c2ccccc2)c1 | COc1[c]ccc(-c2ccccc2)c1 + [H] | 472.4 |
| cyclopropyl | COc1cccc(C2CC2)c1 | COc1[c]ccc(C2CC2)c1 + [H] | 472.5 |
| vinyl | C=Cc1cccc(OC)c1 | C=Cc1cc[c]c(OC)c1 + [H] | 473.0 |
| ethynyl | C#Cc1cccc(OC)c1 | C#Cc1cc[c]c(OC)c1 + [H] | 473.2 |
| cyano | COc1cccc(C#N)c1 | COc1[c]ccc(C#N)c1 + [H] | 474.1 |
| mercapto | COc1cccc(S)c1 | COc1[c]ccc(S)c1 + [H] | 474.1 |
| chloro | COc1cccc(Cl)c1 | COc1[c]ccc(Cl)c1 + [H] | 474.6 |
| methoxy | COc1cccc(OC)c1 | COc1[c]ccc(OC)c1 + [H] | 475.3 |
| dimethylamino | COc1cccc(N(C)C)c1 | COc1[c]ccc(N(C)C)c1 + [H] | 475.4 |
| hydroxy | COc1cccc(O)c1 | COc1[c]ccc(O)c1 + [H] | 475.9 |